## Reaction thermochemistry (computed, gas phase, 298.15 K, from a machine-learned potential, ±0.03 eV)

reaction: reaction enthalpy (eV)
- C#CCSSCCC + ClCl = C#CCSSC(Cl)CC + Cl: -1.262